## Bonds broken and formed, computed (isolated molecules, 298.15 K, bond dissociation enthalpies in kcal/mol, machine-learned potential, ±0.5 kcal/mol)

C#CCCOCP(C)C + ClCl -> C#CCC(Cl)OCP(C)C + Cl
Broken: C-H in C#CCCOCP(C)C 96.3, Cl-Cl in ClCl 57.8
Formed: C-Cl in C#CCC(Cl)OCP(C)C 85.1, H-Cl in Cl 103.0
ΔH = 154.1 - 188.1 = -34.0 kcal/mol